## Conformers (computed, gas phase, atoms numbered as in the SMILES, hydrogens last, from a machine-learned potential, ±0.1 kcal/mol)

### C1C[C@H]2CCNC[C@H]2CN1

conformer: shape | relative energy (kcal/mol)
1: C4 on C3 axial; C7 on C8 equatorial; C2 on C3 equatorial; C9 on C8 axial | 0.00
2: differs in other angles | 6.76

### C1C[C@@H]2CCNC[C@@H]2OCN1

1: C2 on C3 equatorial; O9 on C8 axial | 0.00
2: C2 on C3 equatorial; O9 on C8 axial | 1.64
3: C2 on C3 axial; O9 on C8 equatorial | 3.62
4: C2 on C3 equatorial; O9 on C8 axial | 3.88
5: differs in other angles | 4.14